Computed isomers (isolated molecules, 298.15 K)

C16H21N3O3S (±1 kcal/mol):

isomer: ΔH relative to the lowest isomer listed (kcal/mol)
COc1nsc(C(C)(C)C)c1NC(=O)c1cccc(N)c1OC: 0.0
CC(=O)N(N)C(=O)c1cccc(C(=O)[C@@H]2CCS[C@H](CN)C2)c1: 2.6
CO[C@@H]1N[C@@H](S(=O)(=O)c2cccc3ncccc23)[C@@H](N)C[C@@H]1C: 10.3
CCOc1ccc(C(C)(C)[C@@H](S)C(N)=O)c(Cc2ncon2)c1: 16.5
O=S(=O)(CN[C@@]12CCCC[C@@H]1COC2)c1cccc2[nH]ncc12: 23.9
CC[C@@H]1[C@@H]2CC[C@H](S(=O)(=O)c3cccnc3)[C@@H]2[C@]1(N)[C@@H](O)C#N: 37.7
CC#C[C@@H]1CC[C@H](OC)CS[C@@H]1/C=C(/C(=O)O)c1cnnn1C: 68.5

C4H8O2 (±0.16 kcal/mol):

CO[C@@H]1C[C@H]1O: 0.0
CO[C@@H]1C[C@@H]1O: 0.3

C2H4FNO (±0.2 kcal/mol):

C[C@@H](F)N=O: 0.0
O=NCCF: 4.9

C4H9ClNP (±0.17 kcal/mol):

CP(C)/C=N/CCl: 0.0
CP(C)/C=N\CCl: 2.8

C12H19NO4S (±0.8 kcal/mol):

CO[C@@H]1O[C@H]2CS[C@@H]3CCCO[C@H]3[C@@H]2[C@H]1C(N)=O: 0.0
CN(CO)c1ccc(OC(C)(C)S(C)(=O)=O)cc1: 28.2
O=S(=O)(NC1(CCO)CCCCC1)c1ccco1: 30.3
C=COC[C@@]1(C(N)=O)SO[C@H]2CCCOCC[C@@H]21: 42.8
C#CNS(=O)(=O)[C@@H]1CC[C@@]2(CC)OCOC[C@H]2C1: 63.1

C4H9BO3S (±0.19 kcal/mol):

C=C[C@@H](B(O)O)[S@](C)=O: 0.0
C=C[C@@H](B(O)O)[S@@](C)=O: 0.4